Bond strengths (computed, gas phase, 298.15 K, from a machine-learned potential, ±2 kJ/mol)

CNC(=O)c1cccc(Cl)c1

bond: radicals formed; bond dissociation enthalpy (kJ/mol)
C-H: CNC(=O)c1cc[c]c(Cl)c1 + hydrogen atom, [H]; 480
C-H: CNC(=O)c1c[c]cc(Cl)c1 + hydrogen atom, [H]; 473
C-H: CNC(=O)c1[c]c(Cl)ccc1 + hydrogen atom, [H]; 470
C-H: CNC(=O)c1[c]ccc(Cl)c1 + hydrogen atom, [H]; 467
N-H: C[N]C(=O)c1cccc(Cl)c1 + hydrogen atom, [H]; 443
C-C: CN[C]=O + Clc1c[c]ccc1; 422
C-Cl: CNC(=O)c1c[c]ccc1 + chlorine atom, [Cl]; 405
C-N: C[NH] + O=[C]c1cccc(Cl)c1; 404
C-N: methyl radical, [CH3] + [NH]C(=O)c1cccc(Cl)c1; 392
C-H: [CH2]NC(=O)c1cccc(Cl)c1 + hydrogen atom, [H]; 391

CNC(=O)c1cccc(F)c1

C-F: CNC(=O)c1c[c]ccc1 + fluorine atom, [F]; 529
C-H: CNC(=O)c1cc[c]c(F)c1 + hydrogen atom, [H]; 483
C-H: CNC(=O)c1[c]c(F)ccc1 + hydrogen atom, [H]; 475
C-H: CNC(=O)c1c[c]cc(F)c1 + hydrogen atom, [H]; 473
C-H: CNC(=O)c1[c]ccc(F)c1 + hydrogen atom, [H]; 468
N-H: C[N]C(=O)c1cccc(F)c1 + hydrogen atom, [H]; 443
C-C: CN[C]=O + Fc1c[c]ccc1; 422
C-N: C[NH] + O=[C]c1cccc(F)c1; 404
C-N: methyl radical, [CH3] + [NH]C(=O)c1cccc(F)c1; 391
C-H: [CH2]NC(=O)c1cccc(F)c1 + hydrogen atom, [H]; 391